Relaxed molecules, computed positions (Å). Atoms in the order of the SMILES, hydrogens last

O=C1NC(=O)[C@@H](B(O)O)[C@@H]1CO

C6 [C@@H]: H14, B7, C10 clockwise seen from C4

atom x y z
O1 -1.81 0.65 -2.28
C2 -1.34 0.50 -1.18
N3 -1.83 1.07 -0.02
C4 -1.03 0.86 1.09
O5 -1.29 1.24 2.21
C6 0.18 0.09 0.64
B7 0.61 -1.03 1.67
O8 0.35 -0.93 2.99
O9 1.28 -2.11 1.18
C10 -0.12 -0.33 -0.81
C11 1.01 -0.10 -1.80
O12 1.37 1.27 -1.85
H13 -2.67 1.63 0.01
H14 0.99 0.83 0.62
H15 -0.17 -0.13 3.18
H16 1.53 -2.73 1.88
H17 -0.41 -1.38 -0.86
H18 0.71 -0.46 -2.78
H19 1.89 -0.65 -1.47
H20 0.75 1.72 -2.42

CO[P@@](=O)(O)OCCCO

atom x y z
C1 3.07 1.16 0.82
O2 1.65 1.20 1.02
P3 0.84 -0.14 0.90
O4 1.20 -0.98 -0.24
O5 1.06 -0.84 2.30
O6 -0.64 0.34 0.98
C7 -1.23 0.97 -0.19
C8 -2.34 0.11 -0.73
C9 -1.87 -1.26 -1.20
O10 -0.86 -1.17 -2.18
H11 3.54 0.62 1.64
H12 3.30 0.68 -0.12
H13 3.41 2.19 0.82
H14 1.07 -1.79 2.21
H15 -0.46 1.12 -0.95
H16 -1.59 1.94 0.14
H17 -2.78 0.64 -1.57
H18 -3.12 -0.01 0.03
H19 -2.71 -1.79 -1.64
H20 -1.53 -1.85 -0.34
H21 -0.01 -1.16 -1.71

C=C[C@@H](N/C=C/S)Oc1ccccc1

C3 [C@@H]: H18, N4, O8 clockwise seen from C2
C5=C6 E: N4 and S7 on opposite sides

atom x y z
C1 3.04 0.52 1.95
C2 1.88 -0.14 1.93
C3 0.87 -0.02 0.83
N4 1.34 0.69 -0.33
C5 1.04 2.00 -0.59
C6 0.54 2.88 0.30
S7 0.03 4.47 -0.26
O8 0.52 -1.34 0.47
C9 -0.65 -1.53 -0.22
C10 -1.49 -0.50 -0.64
C11 -2.67 -0.82 -1.32
C12 -3.00 -2.13 -1.59
C13 -2.15 -3.15 -1.17
C14 -0.98 -2.85 -0.49
H15 3.72 0.42 2.78
H16 3.32 1.17 1.13
H17 1.59 -0.78 2.75
H18 -0.01 0.50 1.21
H19 1.68 0.12 -1.08
H20 1.23 2.31 -1.60
H21 0.38 2.63 1.33
H22 0.95 5.21 0.38
H23 -1.25 0.54 -0.46
H24 -3.32 -0.01 -1.64
H25 -3.91 -2.37 -2.12
H26 -2.40 -4.19 -1.37
H27 -0.31 -3.63 -0.16

COC(=O)C(=O)/C=C/[C@@H](O)CO

C9 [C@@H]: H18, O10, C11 clockwise seen from C8
C7=C8 E: C5 and C9 on opposite sides

atom x y z
C1 2.33 1.62 -3.79
O2 2.02 1.69 -2.39
C3 1.12 0.80 -1.99
O4 0.59 -0.01 -2.69
C5 0.84 0.93 -0.48
O6 1.52 1.63 0.22
C7 -0.31 0.12 0.00
C8 -0.72 0.25 1.26
C9 -1.85 -0.52 1.87
O10 -2.53 -1.33 0.94
C11 -1.34 -1.37 3.03
O12 -0.56 -2.45 2.54
H13 1.43 1.80 -4.38
H14 2.74 0.65 -4.04
H15 3.06 2.40 -3.96
H16 -0.81 -0.52 -0.70
H17 -0.19 0.94 1.91
H18 -2.58 0.20 2.27
H19 -2.05 -2.16 0.90
H20 -2.19 -1.83 3.54
H21 -0.79 -0.76 3.75
H22 0.27 -2.09 2.20

CC(=O)OCC(=O)O/N=C\CCO

N9=C10 Z: O8 and C11 on the same side

atom x y z
C1 -3.17 3.84 -1.38
C2 -2.52 2.76 -0.58
O3 -3.07 1.83 -0.06
O4 -1.18 2.94 -0.53
C5 -0.46 1.87 0.05
C6 -0.37 0.74 -0.96
O7 -0.86 0.76 -2.05
O8 0.32 -0.37 -0.58
N9 0.87 -0.26 0.73
C10 1.46 -1.34 1.04
C11 1.57 -2.57 0.20
C12 2.13 -3.73 0.98
O13 3.44 -3.36 1.41
H14 -4.24 3.84 -1.18
H15 -3.00 3.64 -2.43
H16 -2.74 4.81 -1.14
H17 -0.93 1.52 0.96
H18 0.53 2.24 0.28
H19 1.92 -1.31 2.02
H20 2.22 -2.36 -0.66
H21 0.59 -2.82 -0.21
H22 2.17 -4.62 0.34
H23 1.49 -3.95 1.84
H24 3.81 -4.08 1.92

N#Cc1ccc(/N=C/C=C\Cl)cc1

N7=C8 E: C6 and C9 on opposite sides
C9=C10 Z: C8 and Cl11 on the same side

atom x y z
N1 -1.89 3.83 -3.49
C2 -1.39 3.02 -2.84
C3 -0.78 2.01 -2.03
C4 0.14 2.37 -1.04
C5 0.74 1.39 -0.26
C6 0.42 0.05 -0.45
N7 1.06 -0.95 0.31
C8 0.48 -1.34 1.38
C9 1.10 -2.36 2.20
C10 0.60 -2.84 3.35
Cl11 -0.88 -2.30 4.05
C12 -0.50 -0.32 -1.45
C13 -1.09 0.66 -2.23
H14 0.39 3.41 -0.89
H15 1.46 1.65 0.50
H16 -0.47 -0.92 1.71
H17 2.04 -2.77 1.85
H18 1.09 -3.61 3.92
H19 -0.73 -1.36 -1.60
H20 -1.80 0.39 -2.99

C[S@@](=O)/C=C/OCc1cccs1

C4=C5 E: S2 and O6 on opposite sides

atom x y z
C1 -2.03 0.99 2.10
S2 -2.85 -0.30 1.16
O3 -3.95 0.37 0.43
C4 -1.53 -0.58 0.03
C5 -1.09 -1.84 -0.08
O6 -0.12 -2.31 -0.89
C7 0.52 -1.37 -1.75
C8 1.41 -0.42 -1.02
C9 1.50 0.93 -1.19
C10 2.49 1.53 -0.36
C11 3.12 0.61 0.42
S12 2.53 -0.97 0.16
H13 -1.14 0.58 2.57
H14 -1.79 1.81 1.43
H15 -2.74 1.33 2.86
H16 -1.16 0.26 -0.53
H17 -1.51 -2.64 0.51
H18 -0.22 -0.81 -2.32
H19 1.09 -2.00 -2.44
H20 0.88 1.48 -1.89
H21 2.71 2.59 -0.34
H22 3.89 0.78 1.15

CC(=O)O/C=C/[C@@H]1C[C@@H]1C(N)=O

C5=C6 E: O4 and C7 on opposite sides

atom x y z
C1 3.35 2.29 -2.13
C2 2.93 1.64 -0.85
O3 3.49 1.73 0.21
O4 1.80 0.90 -1.05
C5 1.29 0.22 0.05
C6 0.18 -0.48 -0.08
C7 -0.38 -1.23 1.05
C8 -1.14 -2.50 0.84
C9 -1.89 -1.28 1.30
C10 -2.79 -0.62 0.32
N11 -3.70 0.23 0.87
O12 -2.74 -0.81 -0.88
H13 3.64 1.52 -2.85
H14 4.18 2.95 -1.94
H15 2.51 2.84 -2.56
H16 1.87 0.33 0.95
H17 -0.34 -0.52 -1.03
H18 0.20 -1.17 1.96
H19 -1.01 -3.30 1.55
H20 -1.33 -2.78 -0.18
H21 -2.19 -1.24 2.34
H22 -3.65 0.51 1.84
H23 -4.26 0.78 0.25